Proton affinities of CC#CPC (computed, isolated molecules, 298.15 K, ±1.7 kJ/mol)

| ion formed | atom | proton affinity (kJ/mol) |
| --- | --- | --- |
| CC#C[PH2+]C | P | 900.0 |